# Conformers of C#CC(=O)C(=O)Oc1ccccc1, calculated (isolated molecules, atoms numbered as in the SMILES, hydrogens last, from a machine-learned potential, ±0.4 kJ/mol)

conformer	shape	ΔE (kJ/mol)
1	C2-C3-C5-O6 0°; C3-C5-O7-C8 179°; C5-O7-C8-C9 124°	0.00
2	C2-C3-C5-O6 5°; C3-C5-O7-C8 -180°; C5-O7-C8-C9 68°	0.10
3	C2-C3-C5-O6 0°; C3-C5-O7-C8 180°; C5-O7-C8-C9 -92°	0.49
4	C2-C3-C5-O6 170°; C3-C5-O7-C8 180°; C5-O7-C8-C9 -73°	3.81